# Bond dissociation enthalpy by substituent (computed, isolated molecules, 298.15 K, machine-learned potential, ±0.6 kcal/mol)

substituent: molecule | product | bond dissociation enthalpy (kcal/mol)
- fluoro: O=C(NCF)NC[N+](=O)[O-] | O=[C]NC[N+](=O)[O-] + [NH]CF | 97.0
- chloro: O=C(NCCl)NC[N+](=O)[O-] | O=[C]NC[N+](=O)[O-] + [NH]CCl | 97.1
- cyano: N#CCNC(=O)NC[N+](=O)[O-] | N#CC[NH] + O=[C]NC[N+](=O)[O-] | 97.5
- carbamoyl: NC(=O)CNC(=O)NC[N+](=O)[O-] | [NH]CC(N)=O + O=[C]NC[N+](=O)[O-] | 97.5
- bromo: O=C(NCBr)NC[N+](=O)[O-] | O=[C]NC[N+](=O)[O-] + [NH]CBr | 97.9
- H: CNC(=O)NC[N+](=O)[O-] | C[NH] + O=[C]NC[N+](=O)[O-] | 97.9
- cyclopropyl: O=C(NCC1CC1)NC[N+](=O)[O-] | O=[C]NC[N+](=O)[O-] + [NH]CC1CC1 | 98.3
- carboxy: O=C(O)CNC(=O)NC[N+](=O)[O-] | [NH]CC(=O)O + O=[C]NC[N+](=O)[O-] | 98.4
- tert-butyl: CC(C)(C)CNC(=O)NC[N+](=O)[O-] | CC(C)(C)C[NH] + O=[C]NC[N+](=O)[O-] | 98.6
- methoxycarbonyl: COC(=O)CNC(=O)NC[N+](=O)[O-] | COC(=O)C[NH] + O=[C]NC[N+](=O)[O-] | 98.7
- vinyl: C=CCNC(=O)NC[N+](=O)[O-] | C=CC[NH] + O=[C]NC[N+](=O)[O-] | 98.8
- phenyl: O=C(NCc1ccccc1)NC[N+](=O)[O-] | O=[C]NC[N+](=O)[O-] + [NH]Cc1ccccc1 | 98.9
- methylthio: CSCNC(=O)NC[N+](=O)[O-] | CSC[NH] + O=[C]NC[N+](=O)[O-] | 99.0
- formyl: O=CCNC(=O)NC[N+](=O)[O-] | [NH]CC=O + O=[C]NC[N+](=O)[O-] | 99.1
- acetyl: CC(=O)CNC(=O)NC[N+](=O)[O-] | CC(=O)C[NH] + O=[C]NC[N+](=O)[O-] | 99.5
- methoxy: COCNC(=O)NC[N+](=O)[O-] | COC[NH] + O=[C]NC[N+](=O)[O-] | 100.3
- benzyl: O=C(NCCc1ccccc1)NC[N+](=O)[O-] | O=[C]NC[N+](=O)[O-] + [NH]CCc1ccccc1 | 100.7
- acetamido: CC(=O)NCNC(=O)NC[N+](=O)[O-] | CC(=O)NC[NH] + O=[C]NC[N+](=O)[O-] | 101.4
- dimethylamino: CN(C)CNC(=O)NC[N+](=O)[O-] | CN(C)C[NH] + O=[C]NC[N+](=O)[O-] | 101.4
- acetoxy: CC(=O)OCNC(=O)NC[N+](=O)[O-] | CC(=O)OC[NH] + O=[C]NC[N+](=O)[O-] | 102.0

- tert-butyl: CC(C)c1cccc(C(=O)NCC(C)(C)C)c1 | CC(C)c1[c]c(C(=O)NCC(C)(C)C)ccc1 + [H] | 109.9
- cyclopropyl: CC(C)c1cccc(C(=O)NCC2CC2)c1 | CC(C)c1[c]c(C(=O)NCC2CC2)ccc1 + [H] | 109.9
- fluoro: CC(C)c1cccc(C(=O)NCF)c1 | CC(C)c1[c]c(C(=O)NCF)ccc1 + [H] | 110.0
- methylthio: CSCNC(=O)c1cccc(C(C)C)c1 | CSCNC(=O)c1[c]c(C(C)C)ccc1 + [H] | 110.1
- ethyl: CCCNC(=O)c1cccc(C(C)C)c1 | CCCNC(=O)c1[c]c(C(C)C)ccc1 + [H] | 110.1
- methoxy: COCNC(=O)c1cccc(C(C)C)c1 | COCNC(=O)c1[c]c(C(C)C)ccc1 + [H] | 110.1
- H: CNC(=O)c1cccc(C(C)C)c1 | CNC(=O)c1[c]c(C(C)C)ccc1 + [H] | 110.2
- isopropyl: CC(C)CNC(=O)c1cccc(C(C)C)c1 | CC(C)CNC(=O)c1[c]c(C(C)C)ccc1 + [H] | 110.2
- trifluoromethyl: CC(C)c1cccc(C(=O)NCC(F)(F)F)c1 | CC(C)c1[c]c(C(=O)NCC(F)(F)F)ccc1 + [H] | 110.2
- methylsulfonyl: CC(C)c1cccc(C(=O)NCS(C)(=O)=O)c1 | CC(C)c1[c]c(C(=O)NCS(C)(=O)=O)ccc1 + [H] | 110.2
- cyano: CC(C)c1cccc(C(=O)NCC#N)c1 | CC(C)c1[c]c(C(=O)NCC#N)ccc1 + [H] | 110.3
- carboxy: CC(C)c1cccc(C(=O)NCC(=O)O)c1 | CC(C)c1[c]c(C(=O)NCC(=O)O)ccc1 + [H] | 110.3
- ethynyl: C#CCNC(=O)c1cccc(C(C)C)c1 | C#CCNC(=O)c1[c]c(C(C)C)ccc1 + [H] | 110.4
- formyl: CC(C)c1cccc(C(=O)NCC=O)c1 | CC(C)c1[c]c(C(=O)NCC=O)ccc1 + [H] | 110.4
- acetyl: CC(=O)CNC(=O)c1cccc(C(C)C)c1 | CC(=O)CNC(=O)c1[c]c(C(C)C)ccc1 + [H] | 110.4
- mercapto: CC(C)c1cccc(C(=O)NCS)c1 | CC(C)c1[c]c(C(=O)NCS)ccc1 + [H] | 110.5
- acetamido: CC(=O)NCNC(=O)c1cccc(C(C)C)c1 | CC(=O)NCNC(=O)c1[c]c(C(C)C)ccc1 + [H] | 110.5
- nitro: CC(C)c1cccc(C(=O)NC[N+](=O)[O-])c1 | CC(C)c1[c]c(C(=O)NC[N+](=O)[O-])ccc1 + [H] | 110.5
- methoxycarbonyl: COC(=O)CNC(=O)c1cccc(C(C)C)c1 | COC(=O)CNC(=O)c1[c]c(C(C)C)ccc1 + [H] | 111.8
- bromo: CC(C)c1cccc(C(=O)NCBr)c1 | CC(C)c1[c]c(C(=O)NCBr)ccc1 + [H] | 114.3